**Calculated electron affinities of radicals (gas phase, 298.15 K, ±2 kJ/mol)**

| radical | anion | electron affinity (kJ/mol) |
| --- | --- | --- |
| CC([CH]C(=O)O)C1CC1 | CC([CH-]C(=O)O)C1CC1 | 168.4 |
| C=C[C](NC=CB(O)O)C(=O)OC | C=C[C-](NC=CB(O)O)C(=O)OC | 187.6 |
| C#CCC1CC1[S] | C#CCC1CC1[S-] | 204.6 |
| C=CC([N]C=CB(O)O)C(=O)OC | C=CC([N-]C=CB(O)O)C(=O)OC | 217.3 |
| [C]#CCC1CC1S | [C-]#CCC1CC1S | 304.2 |
| [O]CNC(=O)NCCl | O=C(NC[O-])NCCl | 308.3 |
| O=C([N]CO)NCCl | O=C([N-]CO)NCCl | 312.1 |
| C=CC(NC=CB([O])O)C(=O)OC | C=CC(NC=CB([O-])O)C(=O)OC | 322.9 |
| [C]#Cc1ccc(F)cc1-c1ccccc1 | [C-]#Cc1ccc(F)cc1-c1ccccc1 | 323.2 |
| CC(CC([O])=O)C1CC1 | CC(CC(=O)[O-])C1CC1 | 326.4 |